Proton affinities of N#CC1CCC(F)C1, calculated (isolated molecules, 298.15 K, ±1.9 kJ/mol)

ion formed: atom, proton affinity (kJ/mol)
- [NH+]#CC1CCC(F)C1: N, 814.8